Tautomers, computed (gas phase, 298.15 K, ±0.4 kcal/mol):

| tautomer A | tautomer B | ΔH (A to B) (kcal/mol) | ΔG (A to B) (kcal/mol) | B at equilibrium (%) |
| --- | --- | --- | --- | --- |
| O=C(Cl)C(O)OCO | O=C(OCO)C(O)Cl | -10.3 | -9.7 | >99 |
| OCOC(O)=C(O)Cl | O=C(OCO)C(O)Cl | -29.6 | -29.6 | >99 |
| OCOC(O)=C(O)F | O=C(OCO)C(O)F | -32.9 | -32.7 | >99 |
| O=C(F)C(O)OCO | O=C(OCO)C(O)F | -6.7 | -6.1 | >99 |